Computed geometry and vibrations (isolated molecules, Å, at the energy minimum):

C=C[C@@H](OC(=O)CCl)[C@@H]1CO1, C7H9ClO3:

Harmonic vibrations (cm^-1): 18, 56, 60, 84, 100, 144, 186, 209, 292, 326, 385, 390, 493, 576, 605, 657, 720, 818, 858, 882, 921, 931, 957, 964, 1016, 1025, 1042, 1097, 1142, 1153, 1168, 1176, 1192, 1279, 1289, 1297, 1320, 1326, 1370, 1454, 1462, 1475, 1535, 1698, 1798, 3076, 3105, 3124, 3139, 3160, 3177, 3188, 3226, 3255
Zero-point energy: 96.3 kcal/mol
Entropy at 298.15 K (vibrations below 60 cm^-1 counted as 60): 455.8 J/(mol K)
Rotational constants (GHz): 1.567, 0.581, 0.449

20
C=C[C@@H](OC(=O)CCl)[C@@H]1CO1
O 0.264 -0.137 -0.700
H -0.038 2.067 1.978
C -0.111 -0.373 0.667
H -0.014 -2.489 -1.120
Cl 2.167 -0.600 -3.009
C -0.387 -2.734 -0.137
H 0.600 1.145 -2.953
H -0.680 -3.755 0.056
O -1.536 0.614 2.411
C -1.051 1.781 1.732
H -0.856 -2.069 1.803
H 2.243 1.703 -2.525
H -1.775 2.578 1.635
H 0.729 -0.120 1.316
C -1.268 0.528 1.016
H -2.146 0.414 0.388
O 1.665 1.519 -0.073
C 1.501 0.925 -2.388
C -0.482 -1.814 0.819
C 1.175 0.816 -0.917

C=C[C@@H](OC(=O)CCl)[C@H]1CO1, C7H9ClO3:

Harmonic vibrations (cm^-1): 24, 48, 61, 87, 95, 141, 196, 200, 307, 336, 362, 402, 495, 566, 622, 676, 723, 816, 860, 884, 911, 960, 964, 967, 976, 1013, 1024, 1099, 1136, 1161, 1165, 1169, 1203, 1280, 1282, 1287, 1320, 1334, 1382, 1453, 1457, 1478, 1536, 1697, 1807, 3080, 3114, 3114, 3151, 3156, 3168, 3194, 3211, 3252
Zero-point energy: 96.4 kcal/mol
Entropy at 298.15 K (vibrations below 60 cm^-1 counted as 60): 455.2 J/(mol K)
Rotational constants (GHz): 1.631, 0.533, 0.483

20
C=C[C@@H](OC(=O)CCl)[C@H]1CO1
O 0.181 0.045 -0.831
C -1.949 1.203 0.561
C 1.375 0.350 1.163
H -2.805 1.615 1.075
H 0.112 -1.301 0.728
H 1.529 -1.156 2.764
Cl -1.367 0.963 -3.392
H -1.255 0.151 2.240
H -1.816 1.458 -0.481
H 2.580 0.333 3.006
H 1.531 1.407 0.984
C -1.102 0.397 1.196
C -0.428 -0.846 -1.626
H -0.640 -1.254 -3.702
O 2.541 -0.456 1.031
C 0.117 -0.221 0.579
C 1.985 -0.271 2.335
C -0.311 -0.436 -3.073
H 0.705 -0.137 -3.307
O -0.981 -1.845 -1.252

C=C(C)C(=N)CCl, C5H8ClN:

Harmonic vibrations (cm^-1): 61, 104, 187, 200, 297, 330, 360, 469, 565, 569, 704, 788, 808, 905, 929, 945, 1004, 1015, 1063, 1075, 1207, 1265, 1297, 1411, 1434, 1453, 1472, 1478, 1500, 1662, 1691, 3053, 3090, 3125, 3141, 3149, 3158, 3243, 3448
Zero-point energy: 76.7 kcal/mol
Entropy at 298.15 K (vibrations below 60 cm^-1 counted as 60): 368.3 J/(mol K)
Rotational constants (GHz): 4.978, 1.168, 0.957

15
C=C(C)C(=N)CCl
H 0.061 -1.821 1.393
H -0.670 0.253 2.057
C 0.664 1.749 -0.793
Cl -0.652 -3.331 -0.239
C 0.005 -0.666 -0.421
C -0.270 0.994 1.381
H 0.065 1.814 -1.699
N 0.388 -0.870 -1.618
H 1.672 1.484 -1.106
H 0.260 -1.851 -1.867
H -0.186 2.002 1.762
H -1.569 -1.459 0.813
H 0.682 2.719 -0.300
C 0.110 0.707 0.129
C -0.561 -1.725 0.507

CN(CO)[C@@H]1CC[C@@H](NN)NC1, C7H18N4O:

Harmonic vibrations (cm^-1): 58, 69, 106, 132, 169, 202, 225, 236, 267, 291, 305, 324, 359, 376, 383, 427, 492, 493, 510, 636, 693, 795, 806, 825, 883, 904, 923, 962, 985, 1018, 1029, 1034, 1078, 1092, 1102, 1122, 1141, 1150, 1168, 1178, 1212, 1216, 1244, 1268, 1306, 1310, 1314, 1332, 1339, 1357, 1376, 1383, 1386, 1408, 1420, 1440, 1464, 1478, 1492, 1496, 1503, 1508, 1519, 1521, 1537, 1672, 2970, 2993, 3009, 3020, 3023, 3033, 3044, 3065, 3077, 3088, 3097, 3098, 3139, 3475, 3480, 3495, 3586, 3817
Zero-point energy: 171.5 kcal/mol
Entropy at 298.15 K (vibrations below 60 cm^-1 counted as 60): 462.9 J/(mol K)
Rotational constants (GHz): 2.322, 0.422, 0.407

30
CN(CO)[C@@H]1CC[C@@H](NN)NC1
H -1.831 3.173 -1.794
N 1.248 -1.754 0.287
H 0.857 -2.198 2.340
H 0.111 -0.437 -1.861
H 2.067 -3.468 -1.168
H -0.273 4.294 -0.799
H -0.877 -0.758 1.789
H 0.699 2.120 -0.600
H -1.452 -1.036 0.152
C -0.826 -0.381 0.767
H 2.183 -3.090 1.579
N -1.775 2.933 -0.811
H -1.496 4.593 0.242
C 0.681 0.173 -1.155
H 2.398 -1.387 1.993
H -0.240 -3.271 0.369
C 1.687 -2.124 1.625
C 0.613 -0.435 0.246
H -0.819 1.697 1.374
N 0.143 1.530 -1.211
C -1.373 1.042 0.698
C -1.235 1.591 -0.715
H -1.840 0.977 -1.391
H 1.716 0.183 -1.495
H -0.062 -2.411 -1.175
O 1.325 -3.876 -0.713
C 0.482 -2.817 -0.320
H -2.421 1.071 0.995
N -0.913 3.864 -0.141
H 1.225 0.204 0.892

CS(=O)(=O)c1coc(Cl)n1, C4H4ClNO3S:

Harmonic vibrations (cm^-1): 53, 98, 118, 207, 220, 276, 294, 334, 368, 441, 508, 534, 593, 648, 707, 784, 821, 954, 966, 980, 994, 1129, 1160, 1192, 1253, 1310, 1354, 1392, 1458, 1464, 1556, 1592, 3062, 3168, 3180, 3315
Zero-point energy: 55.0 kcal/mol
Entropy at 298.15 K (vibrations below 60 cm^-1 counted as 60): 404.9 J/(mol K)
Rotational constants (GHz): 2.645, 0.537, 0.494

14
CS(=O)(=O)c1coc(Cl)n1
O -1.073 -1.118 1.810
H -1.267 1.732 1.472
H 1.643 -1.265 1.199
C -0.797 1.529 0.529
C 0.064 2.011 -1.369
O -0.509 2.585 -0.287
H 1.464 -1.743 -0.526
H 0.999 -2.880 0.773
C 1.062 -1.834 0.480
S -0.593 -1.235 0.466
O -1.325 -1.975 -0.511
Cl 0.564 3.052 -2.595
C -0.397 0.409 -0.106
N 0.165 0.730 -1.337

C#CC[C@@H](C[C@H](C)CCl)n1ncnn1, C9H13ClN4:

Harmonic vibrations (cm^-1): 40, 43, 53, 60, 86, 99, 169, 194, 208, 228, 257, 274, 320, 331, 379, 433, 503, 525, 604, 654, 663, 668, 714, 718, 731, 835, 876, 897, 922, 956, 977, 994, 1020, 1041, 1055, 1076, 1103, 1112, 1159, 1172, 1197, 1205, 1227, 1250, 1295, 1301, 1317, 1321, 1346, 1373, 1381, 1401, 1411, 1417, 1421, 1471, 1485, 1494, 1498, 1511, 1513, 2182, 3015, 3039, 3047, 3058, 3093, 3096, 3102, 3118, 3119, 3120, 3155, 3294, 3463
Zero-point energy: 137.1 kcal/mol
Entropy at 298.15 K (vibrations below 60 cm^-1 counted as 60): 506.6 J/(mol K)
Rotational constants (GHz): 0.830, 0.420, 0.349

27
C#CC[C@@H](C[C@H](C)CCl)n1ncnn1
H 2.601 0.220 2.180
H -2.460 1.499 -0.168
N 0.196 -0.214 -1.338
H 0.759 -2.622 -3.187
C -0.638 -0.163 0.958
C 0.487 -1.290 2.884
N 1.400 0.117 -1.764
H -2.479 -0.006 -1.084
H -0.191 -2.135 2.771
C -1.847 1.677 -2.168
C -0.543 0.583 -0.365
H 1.171 -1.306 0.857
H 0.055 -0.600 3.608
N -0.253 -1.358 -1.825
H 0.039 1.497 -0.260
C 0.759 -1.721 -2.602
Cl 1.053 1.922 2.620
H -1.634 2.841 -4.101
C 1.703 0.549 1.665
C -1.926 0.920 -0.923
N 1.777 -0.841 -2.580
H -1.260 -1.048 0.816
C -1.730 2.295 -3.195
H 1.980 0.953 0.696
H 1.428 -1.662 3.288
H -1.150 0.488 1.669
C 0.704 -0.594 1.547